## Conformers, calculated (gas phase, atoms numbered as in the SMILES, hydrogens last, machine-learned potential, ±0.4 kJ/mol)

### C=C[C@@H]1CCC[C@](O)([C@@H](N)C#C[Si](C)(C)C)OC1

conformer,shape,energy above the lowest (kJ/mol)
1,C1-C2-C3-C4 111°; C6-C7-O8-H29 -160°; C6-C7-C9-N10 170°; C7-C9-N10-H31 75°; hydrogen bond O8-H···N10 2.07 Å,0.00
2,C1-C2-C3-C4 -116°; C6-C7-O8-H29 -161°; C6-C7-C9-N10 172°; C7-C9-N10-H31 73°; hydrogen bond O8-H···N10 2.11 Å,0.85
3,C1-C2-C3-C4 -9°; C6-C7-O8-H29 -161°; C6-C7-C9-N10 173°; C7-C9-N10-H31 73°; hydrogen bond O8-H···N10 2.08 Å,7.83
4,C1-C2-C3-C4 -113°; C6-C7-O8-H29 -175°; C6-C7-C9-N10 50°; C7-C9-N10-H31 62°,11.63
5,C1-C2-C3-C4 -5°; C6-C7-O8-H29 -178°; C6-C7-C9-N10 53°; C7-C9-N10-H31 62°,21.25

### C=C[C@@H]1CCC[C@](O)([C@H](N)C#C[Si](C)(C)C)OC1

conformer,shape,energy above the lowest (kJ/mol)
1,C1-C2-C3-C4 -115°; C6-C7-O8-H29 -162°; C6-C7-C9-N10 175°; C7-C9-N10-H31 -169°; hydrogen bond O8-H···N10 2.14 Å,0.00
2,C1-C2-C3-C4 115°; C6-C7-O8-H29 -159°; C6-C7-C9-N10 171°; C7-C9-N10-H31 -164°; hydrogen bond O8-H···N10 2.08 Å,6.82
3,C1-C2-C3-C4 9°; C6-C7-O8-H29 -157°; C6-C7-C9-N10 175°; C7-C9-N10-H31 75°; hydrogen bond O8-H···N10 2.07 Å,8.02
4,C1-C2-C3-C4 4°; C6-C7-O8-H29 -161°; C6-C7-C9-N10 172°; C7-C9-N10-H31 73°; hydrogen bond O8-H···N10 2.10 Å,10.01
5,C1-C2-C3-C4 -127°; C6-C7-O8-H29 -165°; C6-C7-C9-N10 -64°; C7-C9-N10-H31 -178°,10.79

### N#Cc1ccc(/C=C/C(=O)CF)cc1

conformer,shape,energy above the lowest (kJ/mol)
1,C5-C6-C7-C8 4°; C7-C8-C9-O10 -1°; C8-C9-C11-F12 3°,0.00
2,C5-C6-C7-C8 -6°; C7-C8-C9-O10 -170°; C8-C9-C11-F12 32°,6.76
3,C5-C6-C7-C8 -175°; C7-C8-C9-O10 1°; C8-C9-C11-F12 179°,8.77
4,C5-C6-C7-C8 0°; C7-C8-C9-O10 180°; C8-C9-C11-F12 180°,11.53

### CO[C@@]1(NC(C)=O)C[C@H](N)CS1

conformer,shape,energy above the lowest (kJ/mol)
1,C1-O2-C3-N4 -176°; O2-C3-N4-C5 -177°; C3-N4-C5-C6 172°; C8-C9-N10-H23 178°,0.00
2,C1-O2-C3-N4 55°; O2-C3-N4-C5 66°; C3-N4-C5-C6 177°; C8-C9-N10-H23 68°,2.46
3,C1-O2-C3-N4 -177°; O2-C3-N4-C5 -177°; C3-N4-C5-C6 171°; C8-C9-N10-H23 65°,2.66
4,C1-O2-C3-N4 55°; O2-C3-N4-C5 66°; C3-N4-C5-C6 176°; C8-C9-N10-H23 59°,3.13
5,C1-O2-C3-N4 52°; O2-C3-N4-C5 65°; C3-N4-C5-C6 169°; C8-C9-N10-H23 60°,4.59

### C#C/C=C(\c1ccccc1)C1CC1

conformer,shape,energy above the lowest (kJ/mol)
1,C3-C4-C5-C6 95°; C3-C4-C11-C12 -146°,0.00
2,C3-C4-C5-C6 143°; C3-C4-C11-C12 111°,4.14

### C=C[C@@H]1CCC[C@@H](CN)C1

conformer,shape,energy above the lowest (kJ/mol)
1,C1-C2-C3-C4 -119°; C6-C7-C8-N9 -174°; C7-C8-N9-H24 -62°; C2 on C3 axial; C8 on C7 equatorial,0.00
2,C1-C2-C3-C4 -120°; C6-C7-C8-N9 -63°; C7-C8-N9-H24 -69°; C2 on C3 axial; C8 on C7 equatorial,0.27
3,C1-C2-C3-C4 -10°; C6-C7-C8-N9 -174°; C7-C8-N9-H24 56°; C2 on C3 axial; C8 on C7 equatorial,0.36
4,C1-C2-C3-C4 136°; C6-C7-C8-N9 -62°; C7-C8-N9-H24 -67°; C2 on C3 axial; C8 on C7 equatorial,0.58
5,C1-C2-C3-C4 -119°; C6-C7-C8-N9 -174°; C7-C8-N9-H24 -176°; C2 on C3 axial; C8 on C7 equatorial,0.75